Computed conformers (gas phase, atoms numbered as in the SMILES, hydrogens last, from a machine-learned potential, ±0.1 kcal/mol)

Cc1cccc(O[C@H]2[C@H](Oc3cc(F)ncn3)CS[C@H]2Cl)c1:

conformer	shape	energy above the lowest (kcal/mol)
1	C5-C6-O7-C8 174°; C6-O7-C8-C9 169°; C8-C9-O10-C11 164°; C9-O10-C11-C12 -175°	0.00
2	C5-C6-O7-C8 169°; C6-O7-C8-C9 90°; C8-C9-O10-C11 82°; C9-O10-C11-C12 179°	0.75
3	C5-C6-O7-C8 -9°; C6-O7-C8-C9 88°; C8-C9-O10-C11 81°; C9-O10-C11-C12 178°	0.98
4	C5-C6-O7-C8 178°; C6-O7-C8-C9 82°; C8-C9-O10-C11 165°; C9-O10-C11-C12 -179°	1.76

Cc1cccc(O[C@H]2[C@H](Oc3cc(F)ncn3)CS[C@@H]2Cl)c1:

conformer	shape	energy above the lowest (kcal/mol)
1	C5-C6-O7-C8 180°; C6-O7-C8-C9 167°; C8-C9-O10-C11 76°; C9-O10-C11-C12 -178°	0.00
2	C5-C6-O7-C8 1°; C6-O7-C8-C9 166°; C8-C9-O10-C11 76°; C9-O10-C11-C12 -178°	0.05
3	C5-C6-O7-C8 -1°; C6-O7-C8-C9 168°; C8-C9-O10-C11 76°; C9-O10-C11-C12 -175°	0.07
4	C5-C6-O7-C8 -5°; C6-O7-C8-C9 84°; C8-C9-O10-C11 75°; C9-O10-C11-C12 -177°	0.18
5	C5-C6-O7-C8 178°; C6-O7-C8-C9 169°; C8-C9-O10-C11 167°; C9-O10-C11-C12 177°	0.59

N#CN1CCO[C@H](CO)C1:

conformer	shape	energy above the lowest (kcal/mol)
1	O6-C7-C8-O9 -59°; C7-C8-O9-H18 56°	0.00
2	O6-C7-C8-O9 61°; C7-C8-O9-H18 -53°	0.06
3	O6-C7-C8-O9 180°; C7-C8-O9-H18 -176°	1.37
4	O6-C7-C8-O9 179°; C7-C8-O9-H18 -77°	1.65
5	O6-C7-C8-O9 178°; C7-C8-O9-H18 -76°	1.83